Conformers, computed (isolated molecules, atoms numbered as in the SMILES, hydrogens last, ±0.1 kcal/mol)

C[S@](=O)C[C@H](O)[C@H](O)c1ccc(F)cc1

conformer,shape,relative energy (kcal/mol)
1,C1-S2-C4-C5 165°; S2-C4-C5-O6 -70°; C4-C5-O6-H22 46°; C4-C5-C7-O8 63°; C5-C7-O8-H24 48°; hydrogen bond O6-H···O3 1.87 Å; hydrogen bond O8-H···O6 2.19 Å,0.00
2,C1-S2-C4-C5 49°; S2-C4-C5-O6 -177°; C4-C5-O6-H22 -176°; C4-C5-C7-O8 -74°; C5-C7-O8-H24 74°; hydrogen bond O8-H···O3 1.73 Å,2.22
3,C1-S2-C4-C5 163°; S2-C4-C5-O6 -73°; C4-C5-O6-H22 51°; C4-C5-C7-O8 -56°; C5-C7-O8-H24 -171°; hydrogen bond O6-H···O3 1.92 Å,2.63
4,C1-S2-C4-C5 116°; S2-C4-C5-O6 47°; C4-C5-O6-H22 -58°; C4-C5-C7-O8 49°; C5-C7-O8-H24 37°; hydrogen bond O6-H···O3 1.90 Å; hydrogen bond O8-H···O3 1.84 Å,3.04

C[S@](=O)C[C@H](O)[C@@H](O)c1ccc(F)cc1

conformer,shape,relative energy (kcal/mol)
1,C1-S2-C4-C5 164°; S2-C4-C5-O6 -72°; C4-C5-O6-H22 51°; C4-C5-C7-O8 175°; C5-C7-O8-H24 -43°; hydrogen bond O6-H···O3 1.90 Å; hydrogen bond O8-H···O6 2.11 Å,0.00
2,C1-S2-C4-C5 -179°; S2-C4-C5-O6 62°; C4-C5-O6-H22 -97°; C4-C5-C7-O8 81°; C5-C7-O8-H24 -81°; hydrogen bond O6-H···O8 2.08 Å; hydrogen bond O8-H···O3 1.80 Å,0.85
3,C1-S2-C4-C5 164°; S2-C4-C5-O6 -73°; C4-C5-O6-H22 50°; C4-C5-C7-O8 -68°; C5-C7-O8-H24 -176°; hydrogen bond O6-H···O3 1.91 Å,1.36
4,C1-S2-C4-C5 -179°; S2-C4-C5-O6 56°; C4-C5-O6-H22 -169°; C4-C5-C7-O8 176°; C5-C7-O8-H24 -173°; hydrogen bond O6-H···O8 2.13 Å,1.74
5,C1-S2-C4-C5 163°; S2-C4-C5-O6 -73°; C4-C5-O6-H22 50°; C4-C5-C7-O8 -70°; C5-C7-O8-H24 -69°; hydrogen bond O6-H···O3 1.91 Å,1.97

C[S@](=O)C[C@@H](O)[C@H](O)c1ccc(F)cc1

conformer,shape,relative energy (kcal/mol)
1,C1-S2-C4-C5 162°; S2-C4-C5-O6 -68°; C4-C5-O6-H22 45°; C4-C5-C7-O8 -178°; C5-C7-O8-H24 41°; hydrogen bond O6-H···O3 1.89 Å; hydrogen bond O8-H···O6 2.15 Å,0.00
2,C1-S2-C4-C5 -174°; S2-C4-C5-O6 -167°; C4-C5-O6-H22 81°; C4-C5-C7-O8 -56°; C5-C7-O8-H24 85°; hydrogen bond O8-H···O3 1.92 Å,1.66
3,C1-S2-C4-C5 68°; S2-C4-C5-O6 61°; C4-C5-O6-H22 -45°; C4-C5-C7-O8 -69°; C5-C7-O8-H24 -40°; hydrogen bond O6-H···O3 1.81 Å; hydrogen bond O8-H···O6 2.10 Å,1.88
4,C1-S2-C4-C5 66°; S2-C4-C5-O6 -65°; C4-C5-O6-H22 171°; C4-C5-C7-O8 -178°; C5-C7-O8-H24 171°; hydrogen bond O6-H···O8 2.11 Å,2.27

COC[P@](C)[C@@]1(NCc2ccc(N)c(C)c2)C[C@@H](SC)[C@H](Cl)CS1

conformer,shape,relative energy (kcal/mol)
1,C1-O2-C3-P4 74°; O2-C3-P4-C5 -159°; C3-P4-C6-N7 -52°; P4-C6-N7-C8 -62°; C6-N7-C8-C9 -177°; P4 on C6 equatorial; N7 on C6 axial; S19 on C18 equatorial; Cl22 on C21 equatorial,0.00
2,C1-O2-C3-P4 -180°; O2-C3-P4-C5 49°; C3-P4-C6-N7 56°; P4-C6-N7-C8 -179°; C6-N7-C8-C9 170°; hydrogen bond N7-H···O2 2.02 Å,0.28
3,C1-O2-C3-P4 -116°; O2-C3-P4-C5 48°; C3-P4-C6-N7 61°; P4-C6-N7-C8 -177°; C6-N7-C8-C9 -96°; P4 on C6 equatorial; N7 on C6 axial; S19 on C18 equatorial; Cl22 on C21 equatorial; hydrogen bond N7-H···O2 2.03 Å,1.54
4,C1-O2-C3-P4 179°; O2-C3-P4-C5 38°; C3-P4-C6-N7 -70°; P4-C6-N7-C8 168°; C6-N7-C8-C9 68°; P4 on C6 equatorial; N7 on C6 axial; S19 on C18 equatorial; Cl22 on C21 equatorial,1.90
5,C1-O2-C3-P4 172°; O2-C3-P4-C5 30°; C3-P4-C6-N7 33°; P4-C6-N7-C8 167°; C6-N7-C8-C9 -76°; hydrogen bond N7-H···O2 2.13 Å,3.63

NC[C@H]1CCC(=O)[C@@H](C(F)(F)F)C1

conformer,shape,relative energy (kcal/mol)
1,H14-N1-C2-C3 72°; N1-C2-C3-C4 63°; C6-C8-C9-F10 -178°,0.00
2,H14-N1-C2-C3 170°; N1-C2-C3-C4 174°; C6-C8-C9-F10 -59°,0.02
3,H14-N1-C2-C3 -56°; N1-C2-C3-C4 174°; C6-C8-C9-F10 -178°,0.51
4,H14-N1-C2-C3 -63°; N1-C2-C3-C4 62°; C6-C8-C9-F10 62°,0.61
5,H14-N1-C2-C3 -61°; N1-C2-C3-C4 -63°; C6-C8-C9-F10 63°,1.03

NC(=O)C/C=C/CC=O

conformer,shape,relative energy (kcal/mol)
1,H10-N1-C2-O3 -1°; N1-C2-C4-C5 27°; C2-C4-C5-C6 -98°; C5-C6-C7-C8 -94°; C6-C7-C8-O9 10°; hydrogen bond N1-H···O9 2.28 Å,0.00
2,H10-N1-C2-O3 -4°; N1-C2-C4-C5 -138°; C2-C4-C5-C6 129°; C5-C6-C7-C8 -125°; C6-C7-C8-O9 -4°,2.79